Bond dissociation enthalpy by substituent (computed, isolated molecules, 298.15 K, from a machine-learned potential, ±0.02 eV):

substituent: molecule | product | bond dissociation enthalpy (eV)
carbamoyl: NC(=O)c1ccc(CF)cc1 | NC(=O)c1[c]cc(CF)cc1 + [H] | 4.805
tert-butyl: CC(C)(C)c1ccc(CF)cc1 | CC(C)(C)c1[c]cc(CF)cc1 + [H] | 4.828
H: fluoromethylbenzene, FCc1ccccc1 | FCc1c[c]ccc1 + [H] | 4.886
2-hydroxyethyl: OCCc1ccc(CF)cc1 | OCCc1[c]cc(CF)cc1 + [H] | 4.894
acetoxy: CC(=O)Oc1ccc(CF)cc1 | CC(=O)Oc1[c]cc(CF)cc1 + [H] | 4.936
trifluoromethyl: FCc1ccc(C(F)(F)F)cc1 | FCc1c[c]c(C(F)(F)F)cc1 + [H] | 4.953
nitro: O=[N+]([O-])c1ccc(CF)cc1 | O=[N+]([O-])c1[c]cc(CF)cc1 + [H] | 5.013